Calculated positions (Å) and forces (eV/Å, ±0.009), distorted molecules. Atoms in the order of the SMILES, hydrogens last

C=C[C@@H](S/C=C/S(C)(=O)=O)C(C)C:

Energy above the relaxed shape: 0.319 eV

{"atoms": ["C", "C", "C", "S", "C", "C", "S", "C", "O", "O", "C", "C", "C", "H", "H", "H", "H", "H", "H", "H", "H", "H", "H", "H", "H", "H", "H", "H", "H"],
 "positions": [[1.024, 1.771, 1.342], [0.94, 1.473, 0.051], [1.252, 0.088, -0.455], [-0.323, -0.575, -1.188], [-1.31, -0.616, 0.24], [-2.538, -1.111, 0.298], [-3.437, -1.054, 1.75], [-4.643, 0.126, 1.485], [-4.086, -2.305, 1.917], [-2.589, -0.555, 2.8], [2.335, 0.141, -1.561], [3.593, 0.766, -1.111], [2.592, -1.312, -2.069], [1.278, 1.024, 2.087], [0.777, 2.75, 1.711], [0.686, 2.202, -0.684], [1.604, -0.514, 0.385], [-0.877, -0.152, 1.157], [-3.045, -1.58, -0.528], [-4.234, 1.094, 1.362], [-5.291, 0.166, 2.365], [-5.288, -0.177, 0.621], [1.935, 0.695, -2.442], [3.454, 1.791, -0.823], [3.954, 0.233, -0.239], [4.377, 0.76, -1.86], [2.97, -1.915, -1.26], [1.733, -1.805, -2.488], [3.359, -1.285, -2.832]],
 "forces": [[-0.244, 0.058, 0.355], [0.549, -1.056, 0.387], [-0.07, 1.303, -0.481], [0.459, -0.159, 0.406], [1.004, 0.78, 0.746], [-0.222, -0.163, -0.802], [1.07, -0.092, 1.483], [-2.38, -0.013, -0.75], [-0.483, -0.838, -0.025], [0.041, 0.013, -0.147], [-1.693, -1.712, -1.593], [0.792, 0.284, 0.635], [0.464, 0.962, 0.152], [0.029, 0.038, -0.129], [0.047, 0.239, 0.053], [-0.242, 0.455, -0.421], [-0.188, -0.295, -0.173], [-0.378, -0.412, -0.792], [-0.035, -0.08, -0.171], [0.565, 0.827, -0.36], [0.206, -0.285, 0.012], [0.678, 0.34, 0.656], [0.024, -0.119, 0.632], [-0.116, 0.519, 0.217], [0.291, -0.083, 0.247], [-0.023, -0.211, -0.229], [0.11, -0.283, 0.375], [-0.453, -0.013, -0.069], [0.199, -0.005, -0.216]]}

CC#C[C@@H]1C=CCC[C@@H]1C(=O)OC:

Energy above the relaxed shape: 1.839 eV

{"atoms": ["C", "C", "C", "C", "C", "C", "C", "C", "C", "C", "O", "O", "C", "H", "H", "H", "H", "H", "H", "H", "H", "H", "H", "H", "H", "H", "H"],
 "positions": [[-1.764, -3.047, -1.148], [-1.46, -1.669, -0.594], [-1.248, -0.68, -0.134], [-0.885, 0.696, 0.251], [-1.475, 1.803, -0.617], [-0.8, 2.518, -1.491], [0.661, 2.401, -1.671], [1.196, 1.046, -0.985], [0.666, 0.907, 0.381], [1.293, -0.276, 1.113], [2.066, -0.986, 0.656], [0.743, -0.376, 2.284], [1.195, -1.523, 3.108], [-2.801, -3.335, -0.967], [-1.576, -3.148, -2.178], [-1.217, -3.745, -0.642], [-1.313, 0.761, 1.227], [-2.601, 1.865, -0.652], [-1.221, 3.312, -1.989], [1.031, 2.399, -2.743], [1.289, 3.201, -1.211], [0.984, 0.283, -1.599], [2.277, 1.119, -0.966], [0.818, 1.806, 0.937], [1.002, -2.413, 2.45], [0.615, -1.417, 4.047], [2.233, -1.447, 3.3]],
 "forces": [[-1.559, 2.656, 0.804], [-2.965, -12.993, -5.711], [2.828, 11.899, 4.026], [0.313, 0.06, 0.305], [-2.166, -1.609, 0.1], [1.877, -0.15, 0.639], [2.608, -1.531, 0.225], [1.386, 4.462, 0.002], [-1.413, -1.144, -0.145], [-3.735, 4.118, 0.15], [4.314, -3.866, -2.138], [-0.287, -0.763, 3.038], [-1.765, 0.271, -1.398], [-0.035, 0.373, -0.067], [0.317, 0.191, -1.23], [1.693, -1.767, 1.275], [-0.224, 0.625, 0.893], [1.293, 0.088, 0.422], [-1.424, 1.448, -1.214], [-0.876, -0.061, 1.003], [-0.893, -0.095, -0.142], [-1.055, -3.018, -1.946], [0.292, -0.02, 0.048], [0.12, 0.615, 0.519], [0.05, 0.545, 1.256], [0.277, -0.481, -0.842], [1.03, 0.146, 0.131]]}

C=C(/C=C/OC(F)(F)F)CC:

Energy above the relaxed shape: 8.479 eV

{"atoms": ["C", "C", "C", "C", "O", "C", "F", "F", "F", "C", "C", "H", "H", "H", "H", "H", "H", "H", "H", "H"],
 "positions": [[0.278, -0.522, 2.343], [0.36, -0.274, 0.998], [-0.926, 0.65, 0.576], [-1.093, 0.815, -0.642], [-1.987, 1.418, -1.211], [-2.186, 1.629, -2.484], [-2.291, 0.842, -3.117], [-3.221, 2.529, -2.838], [-1.099, 2.412, -3.017], [1.278, -0.934, 0.144], [2.274, -1.732, 0.885], [1.071, -1.048, 3.156], [-0.363, -0.041, 2.999], [-1.563, 1.099, 1.152], [-0.287, 0.395, -1.396], [0.676, -1.317, -0.651], [1.709, 0.083, -0.356], [1.967, -2.67, 1.415], [2.752, -2.142, 0.075], [2.791, -0.931, 1.51]],
 "forces": [[3.631, -1.261, 1.347], [-5.476, 1.796, 4.929], [6.723, -4.679, 2.138], [8.142, -4.634, -5.582], [-8.496, 5.653, -1.131], [4.476, 28.569, 15.276], [-3.674, -29.099, -20.826], [-0.067, -0.217, 2.457], [0.475, -0.059, 1.157], [-0.338, 3.904, -1.832], [-0.08, 0.464, 1.199], [-1.737, 0.851, -3.093], [-1.715, 1.125, 0.47], [-3.098, 1.953, 4.27], [-1.442, 0.568, 1.414], [0.111, -1.196, -0.735], [0.17, -2.509, 0.531], [-0.418, 1.428, 0.106], [2.782, -0.752, -1.435], [0.031, -1.905, -0.659]]}

O=C(O)c1cc(C2CCC2)n[nH]1:

Energy above the relaxed shape: 10.919 eV

{"atoms": ["O", "C", "O", "C", "C", "C", "C", "C", "C", "C", "N", "N", "H", "H", "H", "H", "H", "H", "H", "H", "H", "H"],
 "positions": [[1.062, -4.377, 1.443], [1.588, -3.444, 0.777], [2.812, -3.358, 0.336], [0.792, -1.988, 0.605], [1.104, -1.05, -0.205], [0.159, -0.298, -0.279], [-0.103, 1.387, -0.612], [-1.279, 1.372, -1.479], [-1.388, 2.834, -0.644], [-0.689, 2.435, 0.409], [-0.851, -0.735, 0.682], [-0.3, -1.766, 1.04], [3.097, -4.075, 0.527], [2.137, -0.78, -0.429], [0.588, 1.582, -1.093], [-1.401, 1.341, -2.465], [-1.925, 0.931, -0.969], [-2.269, 3.353, -0.593], [-0.964, 3.63, -1.167], [-1.338, 1.867, 1.27], [0.199, 2.94, 0.718], [-0.99, -2.462, 1.566]],
 "forces": [[2.148, 2.476, -2.578], [-5.409, 2.135, 3.34], [-5.527, 13.108, -3.834], [10.13, -11.739, 0.474], [12.679, -1.256, -3.79], [-11.529, 12.483, 2.248], [-8.872, -9.799, 7.574], [2.454, 7.542, 2.012], [-4.485, 2.18, -7.939], [3.931, -6.486, 6.443], [-1.259, 5.805, -4.536], [-10.508, -6.583, 8.045], [6.826, -14.381, 3.465], [-0.369, -0.542, -0.768], [12.345, 4.439, -7.328], [0.315, -0.259, -3.911], [-5.984, -4.427, 3.501], [-3.295, 0.373, 0.951], [2.018, 0.9, -1.453], [1.923, 1.443, -1.93], [-0.18, 1.022, 1.093], [2.652, 1.565, -1.077]]}

CC(=O)OOC(=O)C[C@@H]1CO1:

Energy above the relaxed shape: 0.465 eV

{"atoms": ["C", "C", "O", "O", "O", "C", "O", "C", "C", "C", "O", "H", "H", "H", "H", "H", "H", "H", "H"],
 "positions": [[-2.857, -1.473, 1.561], [-1.839, -0.617, 0.912], [-0.949, 0.103, 1.486], [-1.902, -0.732, -0.451], [-0.872, 0.045, -1.071], [0.304, -0.648, -1.071], [0.382, -1.759, -0.62], [1.343, 0.255, -1.615], [2.229, 0.727, -0.438], [1.853, 1.959, 0.222], [2.898, 1.99, -0.747], [-3.073, -1.141, 2.552], [-3.751, -1.42, 0.924], [-2.478, -2.475, 1.583], [1.978, -0.361, -2.31], [0.957, 1.101, -2.162], [2.785, -0.027, 0.055], [0.911, 2.466, -0.036], [2.14, 2.089, 1.258]],
 "forces": [[-0.643, 0.47, -1.132], [4.529, 3.225, 2.075], [-3.785, -2.945, -2.241], [-0.276, -0.007, 0.305], [-0.565, 0.338, 0.005], [-0.795, -0.97, 0.688], [0.593, 0.633, -0.426], [2.107, -0.991, -0.115], [-1.086, 1.173, -1.878], [-0.74, 0.351, 0.532], [-0.098, -0.803, 0.393], [-0.001, 0.297, 0.486], [0.124, -0.321, 0.398], [0.112, -0.607, -0.038], [-0.573, 0.603, 0.582], [-0.227, 0.172, 0.093], [0.599, -0.432, 0.398], [0.518, -0.313, -0.083], [0.209, 0.126, -0.04]]}

c1ccc(OCOCOCC2CC2)cc1:

Energy above the relaxed shape: 4.652 eV

{"atoms": ["C", "C", "C", "C", "O", "C", "O", "C", "O", "C", "C", "C", "C", "C", "C", "H", "H", "H", "H", "H", "H", "H", "H", "H", "H", "H", "H", "H", "H", "H", "H"],
 "positions": [[-0.307, 3.528, -1.383], [-1.243, 3.129, -0.4], [-0.863, 2.162, 0.533], [0.331, 1.426, 0.409], [0.832, 0.628, 1.243], [0.136, 0.404, 2.45], [-1.194, -0.381, 2.202], [-1.157, -1.67, 2.005], [-0.364, -2.007, 1.023], [-0.897, -1.803, -0.349], [0.059, -2.008, -1.499], [1.412, -1.72, -1.229], [1.101, -3.17, -1.382], [1.28, 1.954, -0.562], [0.904, 3.012, -1.53], [-0.608, 4.373, -2.106], [-2.096, 3.683, -0.276], [-1.462, 1.905, 1.313], [0.681, -0.326, 3.105], [-0.132, 1.169, 2.934], [-2.049, -1.951, 1.797], [-0.547, -2.168, 2.872], [-1.821, -2.411, -0.413], [-1.231, -0.726, -0.418], [-0.506, -1.894, -2.344], [1.822, -1.406, -0.214], [1.977, -1.271, -2.096], [1.094, -3.683, -2.167], [0.984, -3.67, -0.406], [2.284, 1.418, -0.727], [1.592, 3.169, -2.271]],
 "forces": [[-3.637, 3.135, -1.502], [3.494, -1.022, -0.052], [1.018, -0.112, -1.996], [0.662, 6.403, -4.857], [1.041, -3.891, 4.823], [0.256, -9.617, -3.811], [0.781, 6.884, 1.15], [6.657, -1.019, 3.966], [3.065, -1.769, -5.87], [-1.249, 1.334, 1.435], [-1.341, -1.922, 4.472], [4.683, 1.694, -1.204], [-2.157, 4.105, 7.387], [-0.285, -0.483, -1.587], [1.353, -4.769, 4.132], [0.272, -1.395, 1.202], [-2.052, 0.979, 0.242], [-1.988, -0.53, 1.916], [0.132, 0.905, -0.93], [-2.132, 6.223, 3.213], [-6.324, -2.208, -0.332], [-1.867, 0.252, -0.593], [0.457, 0.018, -0.151], [0.218, -0.888, 0.199], [-0.422, 0.55, -2.505], [-1.103, -0.301, -1.545], [-0.401, -0.371, 1.186], [0.954, -4.065, -6.403], [0.208, -0.003, -0.844], [-1.649, 0.906, 0.562], [1.359, 0.975, -1.705]]}